# Bonds broken and formed, computed (gas phase, 298.15 K, bond dissociation enthalpies in kJ/mol, machine-learned potential, ±2 kJ/mol)

C#CCCOCN(C)C + Br → CN(C)CBr + C#CCCO
Broken: C-O in C#CCCOCN(C)C 340.8, Br-H in Br 364.7
Formed: C-Br in CN(C)CBr 289.7, O-H in C#CCCO 443.3
ΔH = 705.5 - 733.0 = -27.5 kJ/mol